Acidities (calculated, isolated molecules, 298.15 K, from a machine-learned potential, ±0.6 kcal/mol)

CC(CCCl)OC(=O)CC(F)(F)F:

ion formed,atom,deprotonation enthalpy (kcal/mol)
CC(CCCl)OC(=O)[CH-]C(F)(F)F,C,346.9

CC(CCCl)OC(=O)CC=O:

ion formed,atom,deprotonation enthalpy (kcal/mol)
CC(CCCl)OC(=O)[CH-]C=O,C,335.9

CC(CCCl)OC(=O)C[N+](=O)[O-]:

ion formed,atom,deprotonation enthalpy (kcal/mol)
CC(CCCl)OC(=O)[CH-][N+](=O)[O-],C,333.7

CC(CCF)OC(=O)Cc1ccc([N+](=O)[O-])cc1:

ion formed,atom,deprotonation enthalpy (kcal/mol)
CC(CCF)OC(=O)[CH-]c1ccc([N+](=O)[O-])cc1,C,332.7